Enthalpies of isomers (computed, isolated molecules, 298.15 K):

C9H16OSi (±0.9 kJ/mol)

{"isomer": "C=C[C@@H]([SiH3])C[C@H](C=C)[C@H]1CO1", "enthalpy_above_the_lowest_of_these_kj_per_mol": 0}
{"isomer": "C=C[C@@H]([SiH3])C[C@H](C=C)[C@@H]1CO1", "enthalpy_above_the_lowest_of_these_kj_per_mol": 1}
{"isomer": "C=C[C@@H]([SiH3])C[C@@H](C=C)[C@@H]1CO1", "enthalpy_above_the_lowest_of_these_kj_per_mol": 2}
{"isomer": "C=C[C@@H]([SiH3])C[C@@H](C=C)[C@H]1CO1", "enthalpy_above_the_lowest_of_these_kj_per_mol": 7}

C9H13F3N2O4S (±3 kJ/mol)

{"isomer": "N#C[C@@]1(O)CS[C@@](N)(CO)[C@H](OC(F)(F)F)[C@H]1CO", "enthalpy_above_the_lowest_of_these_kj_per_mol": 0}
{"isomer": "CC(=O)N[C@@]1(C(F)(F)F)CCS[C@H]1C(=O)OCNO", "enthalpy_above_the_lowest_of_these_kj_per_mol": 23}
{"isomer": "C=C[C@@H]1C[C@@](CO)(O[C@@H]([N+](=O)[O-])C(F)(F)F)SCN1", "enthalpy_above_the_lowest_of_these_kj_per_mol": 335}